Calculated bond strengths (isolated molecules, 298.15 K, machine-learned potential, ±0.5 kcal/mol)

CCC1CNC(=O)C1

bond  radicals formed                           bond dissociation enthalpy (kcal/mol)
C-C   ethyl radical, [CH2]C + O=C1C[CH]CN1      87.1
C-C   methyl radical, [CH3] + [CH2]C1CNC(=O)C1  89.8
C-H   CCC1[CH]NC(=O)C1 + hydrogen atom, [H]     93.0
C-H   CCC1[CH]C(=O)NC1 + hydrogen atom, [H]     95.9
C-H   CC[C]1CNC(=O)C1 + hydrogen atom, [H]      96.6
C-H   C[CH]C1CNC(=O)C1 + hydrogen atom, [H]     99.0
C-H   [CH2]CC1CNC(=O)C1 + hydrogen atom, [H]    101.6
N-H   CCC1C[N]C(=O)C1 + hydrogen atom, [H]      108.0

CCN1CC(C#N)CC1=O

bond  radicals formed                              bond dissociation enthalpy (kcal/mol)
C-C   methyl radical, [CH3] + [CH2]N1CC(C#N)CC1=O  83.5
C-H   CCN1C[C](C#N)CC1=O + hydrogen atom, [H]      89.8
C-H   CCN1[CH]C(C#N)CC1=O + hydrogen atom, [H]     92.9
C-H   C[CH]N1CC(C#N)CC1=O + hydrogen atom, [H]     93.2
C-N   ethyl radical, [CH2]C + N#CC1C[N]C(=O)C1     95.4
C-H   CCN1CC(C#N)[CH]C1=O + hydrogen atom, [H]     97.3
C-H   [CH2]CN1CC(C#N)CC1=O + hydrogen atom, [H]    102.1
C-C   CCN1C[CH]CC1=O + [C]#N                       116.8

CCN1CC(C(=O)O)CC1=O

bond  radicals formed                                 bond dissociation enthalpy (kcal/mol)
C-C   methyl radical, [CH3] + [CH2]N1CC(C(=O)O)CC1=O  83.2
C-C   CCN1C[CH]CC1=O + O=[C]O                         89.7
C-H   CCN1C[C](C(=O)O)CC1=O + hydrogen atom, [H]      90.3
C-H   CCN1[CH]C(C(=O)O)CC1=O + hydrogen atom, [H]     91.8
C-H   C[CH]N1CC(C(=O)O)CC1=O + hydrogen atom, [H]     92.9
C-N   ethyl radical, [CH2]C + O=C1CC(C(=O)O)C[N]1     94.7
C-H   CCN1CC(C(=O)O)[CH]C1=O + hydrogen atom, [H]     95.9
C-H   [CH2]CN1CC(C(=O)O)CC1=O + hydrogen atom, [H]    101.9
C-O   CCN1CC([C]=O)CC1=O + hydroxyl radical, [OH]     109.7
O-H   CCN1CC(C([O])=O)CC1=O + hydrogen atom, [H]      109.8